Bonds broken and formed (calculated, gas phase, 298.15 K, bond dissociation enthalpies in kcal/mol, ±0.6 kcal/mol):

N#CC1CCC(C=O)C(C2CC2)C1 + ammonia, N → N#CC1CCC(N)C(C2CC2)C1 + formaldehyde, C=O
Broken: C-C in N#CC1CCC(C=O)C(C2CC2)C1 82.3, N-H in ammonia, N 107.2
Formed: C-N in N#CC1CCC(N)C(C2CC2)C1 87.0, C-H in formaldehyde, C=O 88.1
ΔH = 189.5 - 175.1 = 14.4 kcal/mol

OCc1ccc2c(Cl)c[nH]c2c1 + hydrogen fluoride, F → OCF + Clc1c[nH]c2ccccc12
Broken: C-C in OCc1ccc2c(Cl)c[nH]c2c1 99.3, F-H in hydrogen fluoride, F 136.3
Formed: C-F in OCF 116.6, C-H in Clc1c[nH]c2ccccc12 113.0
ΔH = 235.6 - 229.6 = 6.0 kcal/mol